Geometry and vibrations (computed, isolated molecules, Å, at the energy minimum):

**COC[C@H](F)C(C)=O, C5H9FO2**

17
COC[C@H](F)C(C)=O
C -1.689 1.657 0.913
O -0.590 0.839 0.575
C -0.959 -0.515 0.495
C 0.262 -1.313 0.113
F 1.176 -1.296 1.153
C 0.881 -0.745 -1.159
C 2.174 -0.003 -1.036
O 0.285 -0.904 -2.199
H -1.326 2.678 0.966
H -2.106 1.370 1.882
H -2.475 1.590 0.155
H -1.725 -0.669 -0.273
H -1.342 -0.873 1.457
H -0.019 -2.350 -0.073
H 2.037 0.825 -0.341
H 2.941 -0.651 -0.614
H 2.475 0.360 -2.013

Harmonic vibrations (cm^-1): 59, 76, 109, 158, 161, 226, 243, 304, 351, 467, 504, 535, 700, 790, 907, 961, 1000, 1068, 1076, 1130, 1178, 1190, 1235, 1259, 1277, 1349, 1359, 1398, 1420, 1470, 1478, 1480, 1501, 1503, 1520, 1783, 3000, 3005, 3048, 3054, 3062, 3088, 3129, 3150, 3172
Zero-point energy: 87.1 kcal/mol
Entropy at 298.15 K (vibrations below 60 cm^-1 counted as 60): 398.8 J/(mol K)
Rotational constants (GHz): 2.742, 1.448, 1.263

**COC[C@H](F)CC(F)F, C5H9F3O**

18
COC[C@H](F)CC(F)F
C 0.709 -2.627 -1.129
O 0.316 -1.544 -0.316
C 0.882 -0.338 -0.759
C 0.520 0.773 0.192
F 1.242 0.615 1.375
C -0.950 0.804 0.540
C -1.290 1.976 1.417
F -1.040 3.141 0.754
F -2.619 1.963 1.704
H 1.794 -2.760 -1.107
H 0.394 -2.476 -2.165
H 0.230 -3.518 -0.735
H 0.508 -0.080 -1.759
H 1.973 -0.417 -0.812
H 0.836 1.722 -0.242
H -1.218 -0.117 1.054
H -1.547 0.879 -0.369
H -0.740 2.004 2.355

Harmonic vibrations (cm^-1): 48, 76, 90, 113, 142, 201, 234, 310, 349, 381, 483, 516, 573, 680, 863, 890, 959, 992, 1064, 1112, 1141, 1144, 1162, 1185, 1192, 1237, 1265, 1281, 1308, 1391, 1399, 1420, 1430, 1458, 1472, 1482, 1502, 1505, 1521, 2981, 3000, 3031, 3059, 3075, 3078, 3121, 3145, 3150
Zero-point energy: 90.4 kcal/mol
Entropy at 298.15 K (vibrations below 60 cm^-1 counted as 60): 416.1 J/(mol K)
Rotational constants (GHz): 3.146, 0.729, 0.667